**Geometry (calculated, gas phase, Å, at the energy minimum)**

O=[N+]([O-])[C@H]1N[C@H](/N=N/c2cnncn2)[C@H](CF)N1C(F)F, C8H9F3N8O2:

Rotational constants (GHz): 0.624, 0.157, 0.132

30
O=[N+]([O-])[C@H]1N[C@H](/N=N/c2cnncn2)[C@H](CF)N1C(F)F C8H9F3N8O2
H -1.9166 -0.5453 2.5720
N 1.6901 0.6505 -3.2731
F 3.3738 2.4025 0.1936
C 0.8800 1.3262 -2.1132
N -3.2972 -1.9452 3.1879
H 0.8423 -1.1861 -0.9400
H 0.5940 2.2784 -2.5586
H -0.6281 0.0114 -2.4362
C 1.2041 0.6693 0.1515
C 0.2875 -0.3065 -0.6018
C -3.3161 -3.8906 1.9917
C -1.8599 -2.3378 1.3487
N -0.2039 0.5338 -1.6820
F 1.7210 3.6677 -0.4302
N 1.7447 1.4245 -0.9832
H 1.0913 2.3566 1.5006
H -0.4732 1.9073 0.7712
N -0.8489 -0.7228 0.2190
O 2.6364 1.2979 -3.6858
N -0.7915 -1.9360 0.4882
C 2.4968 2.5981 -0.8077
N -3.8143 -3.1588 2.9808
O 1.3276 -0.4381 -3.6793
C 0.4674 1.5322 1.1691
H 2.0026 0.1345 0.6619
F 0.1954 0.7398 2.2771
H -3.7562 -4.8687 1.8635
H 3.0143 2.8772 -1.7206
N -2.3308 -3.5484 1.1512
C -2.3325 -1.5236 2.3838

CC(C)C[C@H](C)c1nc[nH]c1NC(=O)[C@H]1CC[C@H]2CCOC[C@@H]2N1, C18H30N4O2:

Rotational constants (GHz): 0.359, 0.136, 0.123

54
CC(C)C[C@H](C)c1nc[nH]c1NC(=O)[C@H]1CC[C@H]2CCOC[C@@H]2N1 C18H30N4O2
C -0.8175 -1.7368 0.3777
O -0.1264 4.4283 -1.5502
O -0.8787 -1.9631 -2.4615
H -1.7768 0.8083 2.6366
H 0.0180 -1.9464 4.3472
C -0.8752 -1.6382 1.7425
N 1.0330 1.0081 -1.8451
H 1.2076 -0.6516 4.2838
C 0.6857 -1.3995 3.6767
C -0.1831 -0.6701 2.6475
C -1.5186 4.2676 -1.7642
C 1.7092 -2.3753 3.1018
H 3.0454 -2.3141 4.8017
C 2.6818 -1.6961 2.1442
H -1.9794 3.8575 -0.8579
N -1.7114 -2.6252 2.2252
C -0.0530 1.9914 -1.8035
H -1.9144 3.9456 -3.8737
H 0.1898 2.8973 -3.7139
H -1.8875 -0.3807 3.9345
H 0.4647 -0.0360 2.0326
N -1.6197 -2.7860 0.0184
H 0.9528 0.6077 -4.6421
C 0.7284 -0.1677 -2.6654
H -1.7698 -3.0567 -0.9409
H -2.8115 -4.1207 1.1855
H -1.9222 5.2643 -1.9223
C -0.6086 2.3834 -3.1674
C 2.4705 -3.0505 4.2360
H 1.7881 -3.5453 4.9270
H 0.2417 3.1366 0.0198
H 3.4444 -2.3982 1.8061
H 1.5209 3.3382 -1.1872
C -1.0110 1.1318 -3.9361
H 0.4894 -0.2373 -0.2351
H 2.1799 -1.3075 1.2582
H 3.1893 -0.8641 2.6384
C -0.1864 -1.1243 -1.8971
N -0.1135 -0.9825 -0.5553
C -2.1357 -3.2839 1.1738
C 0.4437 3.2340 -1.0529
C 0.1563 0.1594 -4.0430
H -0.8740 1.5287 -1.2424
C -1.1960 0.2296 3.3548
H -0.1495 -0.7653 -4.5288
H -1.8411 0.6445 -3.4147
H 1.8671 1.4538 -2.2076
C -1.7763 3.3546 -2.9685
H -2.6986 2.7912 -2.8070
H -0.6923 0.9210 4.0310
H 1.1627 -3.1449 2.5494
H -1.3755 1.3980 -4.9298
H 3.1679 -3.7964 3.8543
H 1.6654 -0.7168 -2.7912

CC(C)C[C@H](C)c1nc[nH]c1NC(=O)[C@H]1CC[C@@H]2CCOC[C@@H]2N1, C18H30N4O2:

Rotational constants (GHz): 0.389, 0.121, 0.108

54
CC(C)C[C@H](C)c1nc[nH]c1NC(=O)[C@H]1CC[C@@H]2CCOC[C@@H]2N1 C18H30N4O2
C 2.0465 -0.6742 0.1464
H -5.7169 -1.5682 -0.6755
O 1.3333 -2.7707 1.0895
H -4.4848 0.8401 -2.0265
N -1.1346 -2.9537 2.1770
H -1.2705 1.3709 2.2660
C -2.4419 -1.1821 2.1008
H 3.5091 -2.2135 -0.1838
H -2.2481 1.0398 3.6943
C -3.1554 0.5227 0.3855
H -0.2407 -0.0732 0.8047
C -3.0462 0.1694 1.8739
N -3.1357 -2.1928 2.7351
H 2.4744 -1.8886 -1.5661
C 4.0426 -0.4223 -1.2984
H -4.0534 0.1062 2.2879
H -2.1548 0.7286 -0.0150
H 2.8545 0.3011 -2.9061
C 4.3357 1.8026 -2.5037
H -2.7892 2.2290 2.5017
H -3.2215 -1.4434 -0.4437
C 3.0271 -1.4171 -0.7477
C -1.2013 -1.6546 1.7533
C -3.8268 -0.5329 -0.4902
C 1.0483 -1.6127 0.8093
H 2.0662 2.8282 0.4159
H 4.7301 -0.9190 -1.9851
H 4.6493 -0.0416 -0.4722
H 2.6095 -0.2297 0.9738
C -2.2949 1.2655 2.6304
C -2.3291 -3.2278 2.7634
H -2.5524 -4.1893 3.1901
C 2.2634 1.3842 -1.1642
H -3.7104 1.4628 0.2955
N -0.1438 -1.0369 1.0898
C 4.7943 2.6873 -1.3573
C 3.3525 0.7301 -2.0295
C -3.8681 -0.0566 -1.9370
C -5.2275 -0.8719 0.0057
O 3.6879 3.2843 -0.7020
H -2.8701 0.1877 -2.3041
H 5.3836 2.1158 -0.6298
H 5.4103 3.5067 -1.7207
H 3.4437 1.7378 0.6328
H 5.2012 1.3363 -2.9804
H -4.2922 -0.8191 -2.5902
H -0.3179 -3.5298 2.0431
C 2.8633 2.3033 -0.1061
H -5.8418 0.0304 0.0583
H -5.2033 -1.3312 0.9927
H 0.7918 0.0045 -1.2842
H 3.8532 2.4388 -3.2484
H 1.6527 2.0218 -1.8074
N 1.3491 0.4172 -0.5415

OCBF, CH4BFO:

Rotational constants (GHz): 16.892, 5.640, 4.339

8
OCBF CH4BFO
H 1.3830 0.2636 -0.6153
O -0.5131 0.5131 -1.3901
F -1.0783 -1.3102 0.6735
H -1.2073 -0.1335 -1.2539
C 0.3615 0.4701 -0.2725
H 0.4174 1.4650 0.1868
H 0.6370 -0.7091 1.8326
B -0.0001 -0.5590 0.8389